Geometry and vibrations of CN[C@@H]1[C@@H](Cl)[C@H](C#N)S[C@]1(F)NN, C6H10ClFN4S (calculated, gas phase, Å, at the energy minimum)

23
CN[C@@H]1[C@@H](Cl)[C@H](C#N)S[C@]1(F)NN
C -0.87 -0.82 2.37
N -1.10 -0.11 1.11
C 0.12 0.33 0.47
C -0.14 1.46 -0.52
Cl -0.82 2.90 0.27
C 1.20 1.78 -1.17
C 1.06 2.51 -2.42
N 0.95 3.09 -3.41
S 2.01 0.16 -1.42
C 0.80 -0.74 -0.39
F 1.51 -1.61 0.44
N -0.09 -1.44 -1.25
N -0.86 -2.49 -0.67
H -0.37 -1.77 2.17
H -0.24 -0.25 3.06
H -1.82 -1.02 2.84
H -1.67 0.70 1.29
H 0.87 0.67 1.20
H -0.86 1.13 -1.26
H 1.80 2.37 -0.48
H 0.39 -1.79 -2.07
H -0.28 -3.02 -0.03
H -1.58 -2.03 -0.13

Frequencies (harmonic, cm-1): 40, 72, 111, 112, 159, 178, 189, 217, 230, 240, 288, 322, 330, 352, 380, 392, 418, 454, 466, 488, 593, 616, 705, 762, 783, 828, 891, 934, 962, 988, 1016, 1047, 1079, 1116, 1153, 1176, 1184, 1196, 1207, 1256, 1271, 1286, 1340, 1345, 1377, 1403, 1468, 1497, 1510, 1513, 1533, 1697, 2297, 2962, 2999, 3087, 3100, 3125, 3142, 3469, 3520, 3567, 3580
Zero-point energy: 110.1 kcal/mol
Entropy at 298.15 K (vibrations below 60 cm^-1 counted as 60): 482.4 J/(mol K)
Rotational constants (GHz): 0.824, 0.540, 0.389